## Enthalpies of isomers (calculated, gas phase, 298.15 K)

### C16H15N3OS (±4 kJ/mol)

{"isomer": "S[C@]1(CCc2nccc3nocc23)Cc2cccnc2C1", "relative_enthalpy_kj_per_mol": 226.7}
{"isomer": "CN(C)c1ccc(C(=O)Nc2ccc(S)c(C#N)c2)cc1", "relative_enthalpy_kj_per_mol": 80.8}
{"isomer": "O=C(N[C@H]1CC[C@@H]2Sc3ccncc3[C@H]12)c1ccccn1", "relative_enthalpy_kj_per_mol": 0.0}

### C3H8BNO2S (±0.8 kJ/mol)

{"isomer": "CSC/N=C\\B(O)O", "relative_enthalpy_kj_per_mol": 20.6}
{"isomer": "CSC/N=C/B(O)O", "relative_enthalpy_kj_per_mol": 0.0}